Conformers, computed (gas phase, atoms numbered as in the SMILES, hydrogens last, from a machine-learned potential, ±0.1 kcal/mol)

CCCO[SiH2]Cl

| conformer | shape | ΔE (kcal/mol) |
| --- | --- | --- |
| 1 | C1-C2-C3-O4 62°; C2-C3-O4-Si5 180°; C3-O4-Si5-Cl6 -63° | 0.00 |
| 2 | C1-C2-C3-O4 64°; C2-C3-O4-Si5 -172°; C3-O4-Si5-Cl6 64° | 0.02 |
| 3 | C1-C2-C3-O4 -177°; C2-C3-O4-Si5 -167°; C3-O4-Si5-Cl6 -60° | 0.17 |
| 4 | C1-C2-C3-O4 -62°; C2-C3-O4-Si5 180°; C3-O4-Si5-Cl6 180° | 2.11 |
| 5 | C1-C2-C3-O4 180°; C2-C3-O4-Si5 180°; C3-O4-Si5-Cl6 180° | 2.36 |

CSCC(=O)/N=C/[Si](C)(C)C

| conformer | shape | ΔE (kcal/mol) |
| --- | --- | --- |
| 1 | C1-S2-C3-C4 -69°; S2-C3-C4-O5 96°; C3-C4-N6-C7 107°; N6-C7-Si8-C9 117° | 0.00 |
| 2 | C1-S2-C3-C4 -69°; S2-C3-C4-O5 96°; C3-C4-N6-C7 110°; N6-C7-Si8-C9 131° | 0.05 |
| 3 | C1-S2-C3-C4 68°; S2-C3-C4-O5 -95°; C3-C4-N6-C7 -106°; N6-C7-Si8-C9 136° | 0.05 |
| 4 | C1-S2-C3-C4 -85°; S2-C3-C4-O5 -102°; C3-C4-N6-C7 140°; N6-C7-Si8-C9 123° | 1.65 |
| 5 | C1-S2-C3-C4 70°; S2-C3-C4-O5 -17°; C3-C4-N6-C7 -134°; N6-C7-Si8-C9 122° | 1.88 |

CSCC(=O)/N=C\[Si](C)(C)C

| conformer | shape | ΔE (kcal/mol) |
| --- | --- | --- |
| 1 | C1-S2-C3-C4 77°; S2-C3-C4-O5 -88°; C3-C4-N6-C7 -135°; N6-C7-Si8-C9 -92° | 0.00 |
| 2 | C1-S2-C3-C4 88°; S2-C3-C4-O5 133°; C3-C4-N6-C7 127°; N6-C7-Si8-C9 -150° | 0.11 |
| 3 | C1-S2-C3-C4 -72°; S2-C3-C4-O5 20°; C3-C4-N6-C7 118°; N6-C7-Si8-C9 -40° | 0.29 |
| 4 | C1-S2-C3-C4 69°; S2-C3-C4-O5 -86°; C3-C4-N6-C7 125°; N6-C7-Si8-C9 -37° | 0.53 |
| 5 | C1-S2-C3-C4 81°; S2-C3-C4-O5 95°; C3-C4-N6-C7 -124°; N6-C7-Si8-C9 155° | 0.97 |

CS[C@]1(O[C@@H]2CCNCN2)C[C@@H](C)C1

| conformer | shape | ΔE (kcal/mol) |
| --- | --- | --- |
| 1 | C1-S2-C3-O4 -59°; S2-C3-O4-C5 -67°; C3-O4-C5-C6 -142°; O4 on C5 equatorial | 0.00 |
| 2 | C1-S2-C3-O4 -57°; S2-C3-O4-C5 -59°; C3-O4-C5-C6 -126°; O4 on C5 equatorial | 1.28 |
| 3 | C1-S2-C3-O4 -62°; S2-C3-O4-C5 143°; C3-O4-C5-C6 -165°; O4 on C5 equatorial | 3.17 |
| 4 | C1-S2-C3-O4 79°; S2-C3-O4-C5 -78°; C3-O4-C5-C6 -138°; O4 on C5 equatorial | 3.41 |
| 5 | C1-S2-C3-O4 59°; S2-C3-O4-C5 58°; C3-O4-C5-C6 42°; O4 on C5 equatorial | 3.96 |